# Computed conformers (gas phase, atoms numbered as in the SMILES, hydrogens last, ±0.004 eV)

## N[C@]1(C(=O)O)CC[C@H](F)CC[C@H]1/C=C/[C@H]1SC[C@H]2CCN[C@H]21

| conformer | shape | energy above the lowest (eV) |
| --- | --- | --- |
| 1 | H23-N1-C2-C3 159°; N1-C2-C3-O4 163°; C2-C3-O5-H25 4°; C11-C12-C13-C14 -131°; C13-C14-C15-S16 -12°; hydrogen bond O5-H···N1 1.84 Å | 0.000 |
| 2 | H23-N1-C2-C3 -56°; N1-C2-C3-O4 -6°; C2-C3-O5-H25 -178°; C11-C12-C13-C14 -135°; C13-C14-C15-S16 -9° | 0.233 |
| 3 | H23-N1-C2-C3 50°; N1-C2-C3-O4 175°; C2-C3-O5-H25 149°; C11-C12-C13-C14 -164°; C13-C14-C15-S16 -13°; hydrogen bond O5-H···N21 1.75 Å | 0.256 |
| 4 | H23-N1-C2-C3 -69°; N1-C2-C3-O4 129°; C2-C3-O5-H25 -180°; C11-C12-C13-C14 -123°; C13-C14-C15-S16 118° | 0.260 |
| 5 | H23-N1-C2-C3 33°; N1-C2-C3-O4 -3°; C2-C3-O5-H25 -148°; C11-C12-C13-C14 31°; C13-C14-C15-S16 155°; hydrogen bond O5-H···N21 1.73 Å | 0.263 |

## N[C@]1(C(=O)O)CC[C@H](F)CC[C@H]1/C=C\[C@@H]1SC[C@H]2CCN[C@@H]21

| conformer | shape | energy above the lowest (eV) |
| --- | --- | --- |
| 1 | H23-N1-C2-C3 -106°; N1-C2-C3-O4 178°; C2-C3-O5-H25 -1°; C11-C12-C13-C14 -94°; C13-C14-C15-S16 -133°; hydrogen bond O5-H···N1 1.85 Å | 0.000 |
| 2 | H23-N1-C2-C3 -52°; N1-C2-C3-O4 8°; C2-C3-O5-H25 -158°; C11-C12-C13-C14 29°; C13-C14-C15-S16 -127°; hydrogen bond O5-H···N21 1.81 Å | 0.010 |
| 3 | H23-N1-C2-C3 -59°; N1-C2-C3-O4 -124°; C2-C3-O5-H25 177°; C11-C12-C13-C14 -118°; C13-C14-C15-S16 -110° | 0.067 |
| 4 | H23-N1-C2-C3 73°; N1-C2-C3-O4 35°; C2-C3-O5-H25 -176°; C11-C12-C13-C14 -99°; C13-C14-C15-S16 -109° | 0.096 |
| 5 | H23-N1-C2-C3 52°; N1-C2-C3-O4 134°; C2-C3-O5-H25 -179°; C11-C12-C13-C14 -125°; C13-C14-C15-S16 -109° | 0.101 |

## N[C@]1(C(=O)O)CC[C@H](F)CC[C@H]1/C=C\[C@@H]1SC[C@@H]2CCN[C@H]21

| conformer | shape | energy above the lowest (eV) |
| --- | --- | --- |
| 1 | H23-N1-C2-C3 75°; N1-C2-C3-O4 4°; C2-C3-O5-H25 -156°; C11-C12-C13-C14 37°; C13-C14-C15-S16 -121°; hydrogen bond O5-H···N21 1.73 Å | 0.000 |
| 2 | H23-N1-C2-C3 155°; N1-C2-C3-O4 161°; C2-C3-O5-H25 7°; C11-C12-C13-C14 -121°; C13-C14-C15-S16 -107°; hydrogen bond O5-H···N1 1.86 Å | 0.077 |
| 3 | H23-N1-C2-C3 62°; N1-C2-C3-O4 -169°; C2-C3-O5-H25 157°; C11-C12-C13-C14 43°; C13-C14-C15-S16 -120°; hydrogen bond O5-H···N21 1.77 Å; hydrogen bond N21-H···O4 2.24 Å | 0.098 |
| 4 | H23-N1-C2-C3 55°; N1-C2-C3-O4 134°; C2-C3-O5-H25 -178°; C11-C12-C13-C14 -131°; C13-C14-C15-S16 -126° | 0.122 |
| 5 | H23-N1-C2-C3 152°; N1-C2-C3-O4 165°; C2-C3-O5-H25 5°; C11-C12-C13-C14 37°; C13-C14-C15-S16 -110°; hydrogen bond O5-H···N1 1.85 Å; hydrogen bond N21-H···O4 2.26 Å | 0.155 |

## N[C@]1(C(=O)O)CC[C@@H](F)CC[C@H]1/C=C/[C@H]1SC[C@H]2CCN[C@@H]21

| conformer | shape | energy above the lowest (eV) |
| --- | --- | --- |
| 1 | H23-N1-C2-C3 55°; N1-C2-C3-O4 10°; C2-C3-O5-H25 -158°; C11-C12-C13-C14 20°; C13-C14-C15-S16 127°; hydrogen bond O5-H···N21 1.82 Å | 0.000 |
| 2 | H23-N1-C2-C3 -70°; N1-C2-C3-O4 153°; C2-C3-O5-H25 -176°; C11-C12-C13-C14 -126°; C13-C14-C15-S16 118° | 0.182 |
| 3 | H23-N1-C2-C3 -92°; N1-C2-C3-O4 170°; C2-C3-O5-H25 1°; C11-C12-C13-C14 -131°; C13-C14-C15-S16 -24°; hydrogen bond O5-H···N1 1.85 Å | 0.245 |
| 4 | H23-N1-C2-C3 -162°; N1-C2-C3-O4 46°; C2-C3-O5-H25 -155°; C11-C12-C13-C14 -134°; C13-C14-C15-S16 -47°; hydrogen bond O5-H···N21 1.86 Å | 0.270 |
| 5 | H23-N1-C2-C3 -58°; N1-C2-C3-O4 -172°; C2-C3-O5-H25 177°; C11-C12-C13-C14 22°; C13-C14-C15-S16 -17° | 0.324 |

## CO/C(Cc1ccccc1)=N/CP(C)C

| conformer | shape | energy above the lowest (eV) |
| --- | --- | --- |
| 1 | C1-O2-C3-C4 177°; O2-C3-C4-C5 -98°; C3-C4-C5-C6 -121°; C3-N11-C12-P13 -122°; N11-C12-P13-C14 49° | 0.000 |
| 2 | C1-O2-C3-C4 -179°; O2-C3-C4-C5 102°; C3-C4-C5-C6 -47°; C3-N11-C12-P13 -86°; N11-C12-P13-C14 -168° | 0.061 |
| 3 | C1-O2-C3-C4 -179°; O2-C3-C4-C5 103°; C3-C4-C5-C6 -40°; C3-N11-C12-P13 -87°; N11-C12-P13-C14 -70° | 0.062 |
| 4 | C1-O2-C3-C4 178°; O2-C3-C4-C5 -106°; C3-C4-C5-C6 -123°; C3-N11-C12-P13 -103°; N11-C12-P13-C14 -176° | 0.079 |
| 5 | C1-O2-C3-C4 176°; O2-C3-C4-C5 -77°; C3-C4-C5-C6 -49°; C3-N11-C12-P13 -119°; N11-C12-P13-C14 -170° | 0.097 |

## CO/C(Cc1ccccc1)=N\CP(C)C

| conformer | shape | energy above the lowest (eV) |
| --- | --- | --- |
| 1 | C1-O2-C3-C4 -16°; O2-C3-C4-C5 -69°; C3-C4-C5-C6 -42°; C3-N11-C12-P13 -98°; N11-C12-P13-C14 -51° | 0.000 |
| 2 | C1-O2-C3-C4 -14°; O2-C3-C4-C5 -68°; C3-C4-C5-C6 153°; C3-N11-C12-P13 93°; N11-C12-P13-C14 73° | 0.021 |
| 3 | C1-O2-C3-C4 -9°; O2-C3-C4-C5 -73°; C3-C4-C5-C6 140°; C3-N11-C12-P13 172°; N11-C12-P13-C14 -50° | 0.046 |